Calculated electron affinities of radicals (gas phase, 298.15 K, ±0.02 eV)

| radical | anion | electron affinity (eV) |
| --- | --- | --- |
| COC(=O)c1ccnc(C([NH])=O)n1 | COC(=O)c1ccnc(C([NH-])=O)n1 | 3.024 |